Conformers, calculated (gas phase, atoms numbered as in the SMILES, hydrogens last, ±0.1 kcal/mol):

CC(=O)Oc1ccccc1O:

conformer: shape, energy above the lowest (kcal/mol)
- 1: C1-C2-O4-C5 174°; C2-O4-C5-C6 -131°; C9-C10-O11-H19 140°; hydrogen bond O11-H···O3 1.82 Å, 0.00
- 2: C1-C2-O4-C5 -179°; C2-O4-C5-C6 57°; C9-C10-O11-H19 177°, 1.09
- 3: C1-C2-O4-C5 -174°; C2-O4-C5-C6 -110°; C9-C10-O11-H19 4°, 2.48
- 4: C1-C2-O4-C5 1°; C2-O4-C5-C6 87°; C9-C10-O11-H19 170°, 3.81
- 5: C1-C2-O4-C5 -8°; C2-O4-C5-C6 109°; C9-C10-O11-H19 4°, 6.26

CO[SiH2]CCO:

- 1: C1-O2-Si3-C4 -73°; O2-Si3-C4-C5 -52°; Si3-C4-C5-O6 65°; C4-C5-O6-H16 -60°; hydrogen bond O6-H···O2 2.18 Å, 0.00
- 2: C1-O2-Si3-C4 179°; O2-Si3-C4-C5 58°; Si3-C4-C5-O6 178°; C4-C5-O6-H16 177°, 0.77
- 3: C1-O2-Si3-C4 -179°; O2-Si3-C4-C5 60°; Si3-C4-C5-O6 176°; C4-C5-O6-H16 62°, 0.79
- 4: C1-O2-Si3-C4 -62°; O2-Si3-C4-C5 -57°; Si3-C4-C5-O6 179°; C4-C5-O6-H16 179°, 1.16
- 5: C1-O2-Si3-C4 180°; O2-Si3-C4-C5 -180°; Si3-C4-C5-O6 180°; C4-C5-O6-H16 -180°, 1.48

O=C(Nc1c[nH]cn1)[C@H]1CCCCOC1:

- 1: O1-C2-N3-C4 0°; C2-N3-C4-C5 -1°; O1-C2-C9-C10 -64°, 0.00
- 2: O1-C2-N3-C4 2°; C2-N3-C4-C5 -2°; O1-C2-C9-C10 -77°, 0.17
- 3: O1-C2-N3-C4 1°; C2-N3-C4-C5 -1°; O1-C2-C9-C10 -65°, 0.74
- 4: O1-C2-N3-C4 0°; C2-N3-C4-C5 1°; O1-C2-C9-C10 165°, 1.76

CO[C@H](N)[C@H]1N(C(C)C)CC[C@]1(F)S(=O)(=O)NC=O:

- 1: C1-O2-C3-N4 -72°; O2-C3-N4-H24 -65°; O2-C3-C5-N6 175°; C5-N6-C7-C8 162°; C11-C12-S14-O15 53°; hydrogen bond N17-H···O2 2.02 Å, 0.00
- 2: C1-O2-C3-N4 -64°; O2-C3-N4-H24 -104°; O2-C3-C5-N6 91°; C5-N6-C7-C8 171°; C11-C12-S14-O15 -63°; hydrogen bond N4-H···N6 2.22 Å, 1.24
- 3: C1-O2-C3-N4 -71°; O2-C3-N4-H24 -41°; O2-C3-C5-N6 -53°; C5-N6-C7-C8 -63°; C11-C12-S14-O15 -79°, 2.59
- 4: C1-O2-C3-N4 -78°; O2-C3-N4-H24 -175°; O2-C3-C5-N6 163°; C5-N6-C7-C8 161°; C11-C12-S14-O15 -72°, 3.40
- 5: C1-O2-C3-N4 -132°; O2-C3-N4-H24 69°; O2-C3-C5-N6 -63°; C5-N6-C7-C8 164°; C11-C12-S14-O15 -75°, 4.03

CO[C@H](N)[C@H]1N(C(C)C)CC[C@@]1(F)S(=O)(=O)NC=O:

- 1: C1-O2-C3-N4 -63°; O2-C3-N4-H24 156°; O2-C3-C5-N6 75°; C5-N6-C7-C8 165°; C11-C12-S14-O15 -60°, 0.00
- 2: C1-O2-C3-N4 -74°; O2-C3-N4-H24 -65°; O2-C3-C5-N6 70°; C5-N6-C7-C8 56°; C11-C12-S14-O15 160°; hydrogen bond N17-H···N4 2.01 Å, 0.34
- 3: C1-O2-C3-N4 -153°; O2-C3-N4-H24 -64°; O2-C3-C5-N6 76°; C5-N6-C7-C8 -171°; C11-C12-S14-O15 172°; hydrogen bond N17-H···N4 1.89 Å, 0.44
- 4: C1-O2-C3-N4 -135°; O2-C3-N4-H24 82°; O2-C3-C5-N6 -64°; C5-N6-C7-C8 58°; C11-C12-S14-O15 176°; hydrogen bond N17-H···N4 1.99 Å, 0.52
- 5: C1-O2-C3-N4 -152°; O2-C3-N4-H24 -55°; O2-C3-C5-N6 87°; C5-N6-C7-C8 -42°; C11-C12-S14-O15 -176°; hydrogen bond N17-H···N4 1.94 Å, 0.84

CC(=O)CN(C)C(=O)CNC(C)=O:

- 1: C1-C2-C4-N5 -168°; C2-C4-N5-C6 -84°; C4-N5-C7-O8 10°; N5-C7-C9-N10 -176°; C7-C9-N10-C11 176°, 0.00
- 2: C1-C2-C4-N5 -170°; C2-C4-N5-C6 -82°; C4-N5-C7-O8 10°; N5-C7-C9-N10 -175°; C7-C9-N10-C11 167°, 0.08
- 3: C1-C2-C4-N5 -179°; C2-C4-N5-C6 81°; C4-N5-C7-O8 170°; N5-C7-C9-N10 -177°; C7-C9-N10-C11 176°, 1.14
- 4: C1-C2-C4-N5 35°; C2-C4-N5-C6 79°; C4-N5-C7-O8 0°; N5-C7-C9-N10 179°; C7-C9-N10-C11 176°, 1.25
- 5: C1-C2-C4-N5 -42°; C2-C4-N5-C6 -71°; C4-N5-C7-O8 0°; N5-C7-C9-N10 132°; C7-C9-N10-C11 -67°, 1.77